Conformers (calculated, isolated molecules, atoms numbered as in the SMILES, hydrogens last, machine-learned potential, ±0.004 eV)

C=CC[P@](CNS(=O)(=O)c1ccccc1)[C@@H]1CCCSC1:

| conformer | shape | energy above the lowest (eV) |
| --- | --- | --- |
| 1 | C1-C2-C3-P4 113°; C2-C3-P4-C5 -76°; C3-P4-C5-N6 -175°; P4-C5-N6-S7 163°; C5-N6-S7-O8 -53°; P4 on C16 equatorial | 0.000 |
| 2 | C1-C2-C3-P4 -106°; C2-C3-P4-C5 54°; C3-P4-C5-N6 164°; P4-C5-N6-S7 172°; C5-N6-S7-O8 174°; P4 on C16 equatorial | 0.002 |
| 3 | C1-C2-C3-P4 -104°; C2-C3-P4-C5 -68°; C3-P4-C5-N6 -173°; P4-C5-N6-S7 170°; C5-N6-S7-O8 165°; P4 on C16 equatorial | 0.034 |
| 4 | C1-C2-C3-P4 -119°; C2-C3-P4-C5 173°; C3-P4-C5-N6 169°; P4-C5-N6-S7 169°; C5-N6-S7-O8 -53°; P4 on C16 equatorial | 0.063 |
| 5 | C1-C2-C3-P4 115°; C2-C3-P4-C5 -156°; C3-P4-C5-N6 -56°; P4-C5-N6-S7 -163°; C5-N6-S7-O8 -177°; P4 on C16 equatorial | 0.091 |

OC[C@H](CC1CCCCC1)CC1CCC1:

| conformer | shape | energy above the lowest (eV) |
| --- | --- | --- |
| 1 | H16-O1-C2-C3 -66°; O1-C2-C3-C4 -58°; C2-C3-C4-C5 177°; C3-C4-C5-C6 -178°; C2-C3-C11-C12 -56°; C4 on C5 equatorial | 0.000 |
| 2 | H16-O1-C2-C3 -69°; O1-C2-C3-C4 56°; C2-C3-C4-C5 176°; C3-C4-C5-C6 179°; C2-C3-C11-C12 65°; C4 on C5 equatorial | 0.042 |
| 3 | H16-O1-C2-C3 -180°; O1-C2-C3-C4 -173°; C2-C3-C4-C5 69°; C3-C4-C5-C6 62°; C2-C3-C11-C12 -131°; C4 on C5 equatorial | 0.078 |
| 4 | H16-O1-C2-C3 -66°; O1-C2-C3-C4 -70°; C2-C3-C4-C5 60°; C3-C4-C5-C6 143°; C2-C3-C11-C12 -56°; C4 on C5 equatorial | 0.134 |
| 5 | H16-O1-C2-C3 -69°; O1-C2-C3-C4 -170°; C2-C3-C4-C5 -50°; C3-C4-C5-C6 88°; C2-C3-C11-C12 64°; C4 on C5 equatorial | 0.160 |

CS(=O)(=O)/C(=C/c1ccc2ncncc2c1F)c1ccccn1:

| conformer | shape | energy above the lowest (eV) |
| --- | --- | --- |
| 1 | C1-S2-C5-C6 109°; C5-C6-C7-C8 30°; S2-C5-C18-C19 -109° | 0.000 |
| 2 | C1-S2-C5-C6 -115°; C5-C6-C7-C8 28°; S2-C5-C18-C19 60° | 0.009 |
| 3 | C1-S2-C5-C6 -116°; C5-C6-C7-C8 32°; S2-C5-C18-C19 58° | 0.009 |
| 4 | C1-S2-C5-C6 109°; C5-C6-C7-C8 -136°; S2-C5-C18-C19 -123° | 0.029 |

O=C(Nc1cc[nH]c1)[C@H]1CC[C@@H](CNC2CCCC2)NC1:

| conformer | shape | energy above the lowest (eV) |
| --- | --- | --- |
| 1 | O1-C2-N3-C4 -1°; C2-N3-C4-C5 -179°; O1-C2-C9-C10 82°; C11-C12-C13-N14 -64°; C12-C13-N14-C15 180°; C2 on C9 axial; C13 on C12 equatorial; hydrogen bond N3-H···N20 2.00 Å | 0.000 |
| 2 | O1-C2-N3-C4 0°; C2-N3-C4-C5 -179°; O1-C2-C9-C10 -57°; C11-C12-C13-N14 -175°; C12-C13-N14-C15 -168°; C2 on C9 equatorial; C13 on C12 axial | 0.161 |
| 3 | O1-C2-N3-C4 1°; C2-N3-C4-C5 179°; O1-C2-C9-C10 -63°; C11-C12-C13-N14 -61°; C12-C13-N14-C15 174°; C2 on C9 equatorial; C13 on C12 axial | 0.233 |
| 4 | O1-C2-N3-C4 0°; C2-N3-C4-C5 3°; O1-C2-C9-C10 -58°; C11-C12-C13-N14 -176°; C12-C13-N14-C15 -169°; C2 on C9 equatorial; C13 on C12 axial | 0.272 |
| 5 | O1-C2-N3-C4 -3°; C2-N3-C4-C5 -177°; O1-C2-C9-C10 12°; C11-C12-C13-N14 -61°; C12-C13-N14-C15 -63°; C2 on C9 axial; C13 on C12 equatorial | 0.298 |

CCc1ncsc1N[C@H](CN)[C@H]1CC[C@H]2NC[C@@]21C(C)(C)CC#N:

| conformer | shape | energy above the lowest (eV) |
| --- | --- | --- |
| 1 | C1-C2-C3-N4 -66°; S6-C7-N8-C9 -47°; C7-N8-C9-C10 -67°; N8-C9-C10-N11 -64°; C9-C10-N11-H35 177° | 0.000 |
| 2 | C1-C2-C3-N4 43°; S6-C7-N8-C9 -45°; C7-N8-C9-C10 71°; N8-C9-C10-N11 46°; C9-C10-N11-H35 158° | 0.037 |
| 3 | C1-C2-C3-N4 79°; S6-C7-N8-C9 77°; C7-N8-C9-C10 51°; N8-C9-C10-N11 -77°; C9-C10-N11-H35 -167° | 0.085 |
| 4 | C1-C2-C3-N4 -99°; S6-C7-N8-C9 -23°; C7-N8-C9-C10 -68°; N8-C9-C10-N11 156°; C9-C10-N11-H35 58° | 0.118 |
| 5 | C1-C2-C3-N4 -92°; S6-C7-N8-C9 -33°; C7-N8-C9-C10 -62°; N8-C9-C10-N11 148°; C9-C10-N11-H35 -81° | 0.185 |

CCc1ncsc1N[C@H](CN)[C@H]1CC[C@@H]2NC[C@]21C(C)(C)CC#N:

| conformer | shape | energy above the lowest (eV) |
| --- | --- | --- |
| 1 | C1-C2-C3-N4 66°; S6-C7-N8-C9 -65°; C7-N8-C9-C10 -69°; N8-C9-C10-N11 -60°; C9-C10-N11-H35 -86° | 0.000 |
| 2 | C1-C2-C3-N4 86°; S6-C7-N8-C9 40°; C7-N8-C9-C10 -94°; N8-C9-C10-N11 -61°; C9-C10-N11-H35 -68° | 0.132 |
| 3 | C1-C2-C3-N4 -88°; S6-C7-N8-C9 6°; C7-N8-C9-C10 -84°; N8-C9-C10-N11 -62°; C9-C10-N11-H35 -68° | 0.148 |
| 4 | C1-C2-C3-N4 64°; S6-C7-N8-C9 -55°; C7-N8-C9-C10 -59°; N8-C9-C10-N11 -60°; C9-C10-N11-H35 63° | 0.154 |
| 5 | C1-C2-C3-N4 -40°; S6-C7-N8-C9 -123°; C7-N8-C9-C10 -145°; N8-C9-C10-N11 -63°; C9-C10-N11-H35 154° | 0.161 |